Geometry (computed, gas phase, Å, at the energy minimum)

22
C11H5F3O3
C 0.160 -2.293 -2.021
C 0.553 3.544 1.285
C 0.090 1.114 1.664
C -0.859 -2.829 -0.053
H 0.524 2.728 -1.287
O -1.234 -5.106 -0.779
C 0.355 1.913 -0.599
H -0.243 -0.984 1.881
C 0.179 0.623 -1.080
C 0.308 2.156 0.768
F -0.056 3.753 2.456
H 0.221 0.431 -2.140
H 0.061 1.309 2.725
C -0.052 -0.431 -0.191
O -0.198 -3.618 -2.125
F 0.118 4.476 0.433
C -0.825 -4.002 -0.947
C -0.090 -0.172 1.184
O 0.720 -1.717 -2.900
H -1.318 -2.872 0.920
C -0.272 -1.794 -0.672
F 1.860 3.769 1.478

Structure: O=C1C=C(c2ccc(C(F)(F)F)cc2)C(=O)O1

20
C5H10N2OS2
H 0.360 4.072 0.262
N 1.832 1.732 -0.720
C 1.147 0.641 -1.202
H -0.548 2.601 0.716
C -0.227 -1.276 -0.613
H -0.998 -1.064 -1.358
H -2.083 -3.396 1.422
H 0.231 3.590 1.967
H -2.476 -2.924 -0.250
N 0.508 -0.092 -0.286
C -0.870 -1.832 0.638
C 0.311 3.227 0.943
S 1.835 2.266 0.873
H 0.418 -2.039 -1.060
C -1.672 -3.090 0.466
O -0.732 -1.282 1.709
H 2.273 2.289 -1.433
S 1.149 0.311 -2.833
H -1.038 -3.880 0.063
H 0.582 0.144 0.696

Structure: CSNC(=S)NCC(C)=O

24
C9H13NS
H 2.936 -1.077 3.217
H 1.885 1.619 -2.294
S 1.741 -0.126 1.453
C 0.152 -0.605 0.851
H -2.079 -2.879 1.463
H 1.948 -2.322 2.409
C 1.963 -1.306 2.788
C -0.420 0.143 -0.202
C -1.636 -2.023 0.972
C -1.668 -0.271 -0.639
H 1.988 0.059 -1.471
C 1.301 0.793 -1.888
H 0.754 0.325 -2.707
H -3.264 -1.705 -0.385
C -2.292 -1.370 -0.054
H 1.186 -1.187 3.536
H -0.027 3.219 -1.740
H -1.128 1.974 -2.305
H -1.354 2.686 -0.703
N -0.432 -1.651 1.424
C -0.608 2.354 -1.425
C 0.320 1.301 -0.828
H 0.897 1.783 -0.034
H -2.163 0.264 -1.438

Structure: CSc1ncccc1C(C)C

15
C3H6ClNO4
H 1.540 1.699 0.066
Cl 2.081 1.990 -2.193
H 0.114 -1.008 1.276
H -0.918 0.160 2.155
C 1.987 1.040 -0.673
C -0.113 0.055 -0.994
C -0.758 -0.358 1.217
O 1.267 -0.135 -0.833
O -0.711 0.547 0.189
H -0.322 0.802 -1.755
N -1.940 -1.311 1.093
O -2.578 -1.322 0.059
H -0.521 -0.913 -1.267
H 3.001 0.767 -0.412
O -2.128 -2.015 2.070

Structure: O=[N+]([O-])COCOCCl

22
C9H8O4S
H -1.465 -2.234 2.663
O 1.189 -1.454 0.299
C 0.783 0.522 -1.668
O 0.791 -2.413 4.053
C -0.661 2.230 -2.557
C 0.537 1.514 -2.609
H 2.627 1.050 -3.523
C -1.597 1.954 -1.569
H -2.518 2.518 -1.537
H -0.857 3.003 -3.287
O 0.844 -0.321 3.230
S 1.680 1.920 -3.888
C -1.356 0.965 -0.623
H -2.076 0.751 0.150
O -0.832 -1.030 1.180
H 1.400 -2.010 4.684
C -0.529 -1.997 2.164
H 1.699 -0.052 -1.677
H -0.111 -2.899 1.722
C 0.165 -0.820 0.292
C -0.162 0.251 -0.681
C 0.446 -1.449 3.181

Structure: O=C(O)COC(=O)c1cccc(S)c1

42
C13H22N2O4S
H -0.728 -2.968 1.744
H -1.126 -0.711 -1.001
H 1.067 0.969 0.903
C 0.291 -1.752 0.293
H 0.723 -3.736 1.130
H 1.204 2.543 -0.866
C 0.350 1.855 -0.915
H -0.732 -3.668 0.126
C -1.012 0.447 0.813
O 2.298 -5.202 -0.479
H 2.998 -2.762 -1.649
C 2.245 -2.914 -0.876
H 0.917 -1.270 1.048
C -0.842 2.665 -1.426
C 0.744 0.795 -1.944
H -1.845 -1.464 0.381
C 0.140 1.422 0.546
H -0.261 4.556 -0.606
N -1.284 3.388 0.850
H -0.217 2.495 2.400
H -1.732 2.032 -1.468
C 1.140 -1.871 -0.982
H 0.512 -2.142 -1.833
H 0.811 3.341 1.242
C -1.057 0.097 2.283
C -0.088 2.714 1.342
H -0.103 0.217 -2.306
N 1.757 -4.315 -1.119
H -2.009 4.382 -0.829
O 0.895 -4.483 -1.965
H -2.235 -0.467 3.615
H -1.519 4.162 1.455
H 2.725 -2.932 0.097
C -1.107 3.856 -0.517
H 1.152 1.310 -2.815
O -2.309 -0.202 2.689
H -0.644 3.016 -2.442
C -0.127 -3.116 0.847
C -0.971 -0.895 0.059
S 2.048 -0.352 -1.434
H -1.958 0.934 0.581
O -0.110 0.024 3.026

Structure: C[C@@H]1C[C@@H](C(=O)O)[C@@H]2CNCC[C@@H]2CS[C@H]1C[N+](=O)[O-]